**Geometry (computed, gas phase, Å, at the energy minimum)**

30
C13H15ClO
C 3.252 0.479 1.560
H -0.797 1.858 -1.857
H -2.885 0.930 1.093
H -2.410 3.215 0.213
Cl 4.258 1.613 2.397
C 3.160 0.540 0.175
H -0.525 1.608 -0.119
C -2.535 2.396 -0.492
C -2.124 0.317 -0.859
C -1.275 1.607 -0.913
H -1.063 -0.751 0.677
H -2.209 -1.742 -0.205
C 1.738 -1.375 1.601
C 1.626 -1.334 0.214
C -3.128 1.073 0.039
C -0.375 -1.462 -1.211
H -2.558 0.123 -1.840
H 2.639 -0.510 3.358
C 2.551 -0.475 2.282
H 0.265 -2.984 0.168
C 2.345 -0.366 -0.489
C -1.476 -0.934 -0.319
H 3.715 1.290 -0.369
C 0.712 -2.276 -0.531
H 2.259 -0.318 -1.567
H -3.085 2.755 -1.360
H 1.187 -2.119 2.161
O -0.328 -1.219 -2.397
H -4.190 0.886 -0.109
H 1.256 -2.823 -1.299
SMILES: O=C(Cc1ccc(Cl)cc1)CC1CCC1